Deprotonation enthalpies of C=Cc1cnccc1S(C)(=O)=O (calculated, isolated molecules, 298.15 K, machine-learned potential, ±2 kJ/mol)

ion formed: atom | deprotonation enthalpy (kJ/mol)
C=Cc1cnccc1S([CH2-])(=O)=O: C | 1486.9